Bond dissociation enthalpy by substituent, calculated (gas phase, 298.15 K, ±0.5 kcal/mol):

| substituent | molecule | product | bond dissociation enthalpy (kcal/mol) |
| --- | --- | --- | --- |
| aminomethyl | Cc1cccc(CN)c1 | Cc1[c]ccc(CN)c1 + [H] | 112.6 |
| methoxycarbonyl | COC(=O)c1cccc(C)c1 | COC(=O)c1cc[c]c(C)c1 + [H] | 112.6 |
| formyl | Cc1cccc(C=O)c1 | Cc1[c]ccc(C=O)c1 + [H] | 112.7 |
| benzyl | Cc1cccc(Cc2ccccc2)c1 | Cc1[c]ccc(Cc2ccccc2)c1 + [H] | 112.8 |
| methylsulfonyl | Cc1cccc(S(C)(=O)=O)c1 | Cc1[c]ccc(S(C)(=O)=O)c1 + [H] | 112.8 |
| vinyl | C=Cc1cccc(C)c1 | C=Cc1cc[c]c(C)c1 + [H] | 112.8 |
| cyano | Cc1cccc(C#N)c1 | Cc1[c]ccc(C#N)c1 + [H] | 112.9 |
| cyclopropyl | Cc1cccc(C2CC2)c1 | Cc1[c]ccc(C2CC2)c1 + [H] | 112.9 |
| nitro | Cc1cccc([N+](=O)[O-])c1 | Cc1[c]ccc([N+](=O)[O-])c1 + [H] | 113.2 |
| chloro | Cc1cccc(Cl)c1 | Cc1[c]ccc(Cl)c1 + [H] | 113.3 |
| amino | Cc1cccc(N)c1 | Cc1[c]ccc(N)c1 + [H] | 113.5 |
| hydroxy | Cc1cccc(O)c1 | Cc1[c]ccc(O)c1 + [H] | 113.5 |

| substituent | molecule | product | bond dissociation enthalpy (kcal/mol) |
| --- | --- | --- | --- |
| methylsulfonyl | CSC(CN)CS(C)(=O)=O | CS[CH]CS(C)(=O)=O + [CH2]N | 73.5 |
| mercapto | CSC(CN)CS | CS[CH]CS + [CH2]N | 74.6 |
| ethyl | CCCC(CN)SC | CCC[CH]SC + [CH2]N | 75.6 |
| H | CSC(C)CN | C[CH]SC + [CH2]N | 75.7 |
| carboxy | CSC(CN)CC(=O)O | CS[CH]CC(=O)O + [CH2]N | 76.0 |
| methoxycarbonyl | COC(=O)CC(CN)SC | COC(=O)C[CH]SC + [CH2]N | 76.4 |

| substituent | molecule | product | bond dissociation enthalpy (kcal/mol) |
| --- | --- | --- | --- |
| dimethylamino | COC(=O)CCCCN(C)C | COC(=O)CCC[CH]N(C)C + [H] | 91.6 |
| amino | COC(=O)CCCCN | COC(=O)CCC[CH]N + [H] | 91.9 |
| cyano | COC(=O)CCCCC#N | COC(=O)CCC[CH]C#N + [H] | 93.5 |
| carboxy | COC(=O)CCCCC(=O)O | COC(=O)CCC[CH]C(=O)O + [H] | 93.7 |
| carbamoyl | COC(=O)CCCCC(N)=O | COC(=O)CCC[CH]C(N)=O + [H] | 94.6 |
| chloro | COC(=O)CCCCCl | COC(=O)CCC[CH]Cl + [H] | 97.4 |
| aminomethyl | COC(=O)CCCCCN | COC(=O)CCC[CH]CN + [H] | 97.9 |
| methyl | CCCCCC(=O)OC | C[CH]CCCC(=O)OC + [H] | 98.9 |
| benzyl | COC(=O)CCCCCc1ccccc1 | COC(=O)CCC[CH]Cc1ccccc1 + [H] | 99.1 |
| tert-butyl | COC(=O)CCCCC(C)(C)C | COC(=O)CCC[CH]C(C)(C)C + [H] | 99.5 |
| methylsulfonyl | COC(=O)CCCCS(C)(=O)=O | COC(=O)CCC[CH]S(C)(=O)=O + [H] | 100.2 |
| trifluoromethyl | COC(=O)CCCCC(F)(F)F | COC(=O)CCC[CH]C(F)(F)F + [H] | 102.2 |